## Calculated tautomeric equilibria (gas phase, 298.15 K, machine-learned potential, ±0.6 kcal/mol)

tautomer A                        tautomer B                        ΔH (A to B) (kcal/mol)  ΔG (A to B) (kcal/mol)  B at equilibrium (%)
CC(=O)C1CCN([N+](=O)[O-])C(=O)C1  C=C(O)C1CCN([N+](=O)[O-])C(=O)C1  9.9                     11.0                    <1
CC(=O)C1CCN([N+](=O)[O-])C(=O)C1  CC(O)=C1C=C(O)N([N+](=O)[O-])CC1  16.2                    16.8                    <1
CC(=O)C1CCN([N+](=O)[O-])C(=O)C1  C=C(O)C1C=C(O)N([N+](=O)[O-])CC1  22.4                    23.7                    <1
CC(=O)C1CCN([N+](=O)[O-])C(=O)C1  CC(O)=C1CCN([N+](=O)[O-])C(=O)C1  10.1                    10.1                    <1
CC(=O)C1CCNC(=O)C1                CC(O)=C1C=C(O)NCC1                27.0                    27.5                    <1
CC(=O)C1CCNC(=O)C1                C=C(O)C1CCN=C(O)C1                20.3                    21.3                    <1
CC(=O)C1CCNC(=O)C1                CC(O)=C1CCNC(=O)C1                10.6                    10.6                    <1
CC(=O)C1CCNC(=O)C1                C=C(O)C1C=C(O)NCC1                31.8                    32.7                    <1
CC(=O)N1CCC(Br)CC1=O              CC(=O)N1CCC(Br)C=C1O              12.0                    12.3                    <1
CC(=O)N1CCC(Br)CC1=O              C=C(O)N1CCC(Br)C=C1O              37.9                    38.2                    <1
CC(=O)N1CCC(Br)CC1=O              C=C(O)N1CCC(Br)CC1=O              16.8                    17.4                    <1
CC(=O)N1CCC(C(=O)O)CC1=O          C=C(O)N1CCC(=C(O)O)C=C1O          60.5                    60.0                    <1
CC(=O)N1CCC(C(=O)O)CC1=O          C=C(O)N1CCC(=C(O)O)CC1=O          41.5                    41.1                    <1
CC(=O)N1CCC(C(=O)O)CC1=O          CC(=O)N1CCC(=C(O)O)CC1=O          23.6                    22.9                    <1
CC(=O)N1CCC(C(=O)O)CC1=O          CC(=O)N1CCC(=C(O)O)C=C1O          34.0                    33.9                    <1
CC(=O)N1CCC(C(C)(C)C)CC1=O        C=C(O)N1CCC(C(C)(C)C)CC1=O        16.4                    17.1                    <1
CC(=O)N1CCC(C(C)(C)C)CC1=O        C=C(O)N1CCC(C(C)(C)C)C=C1O        40.3                    40.5                    <1
CC(=O)N1CCC(C(C)(C)C)CC1=O        CC(=O)N1CCC(C(C)(C)C)C=C1O        14.6                    15.1                    <1
CC(=O)N1CCC(C(F)(F)F)CC1=O        CC(=O)N1CCC(C(F)(F)F)C=C1O        14.2                    14.7                    <1
CC(=O)N1CCC(C(F)(F)F)CC1=O        C=C(O)N1CCC(C(F)(F)F)CC1=O        16.9                    17.5                    <1
CC(=O)N1CCC(C(F)(F)F)CC1=O        C=C(O)N1CCC(C(F)(F)F)C=C1O        40.1                    40.7                    <1
CC(=O)N1CCC(C2CC2)CC1=O           C=C(O)N1CCC(C2CC2)CC1=O           16.6                    17.2                    <1
CC(=O)N1CCC(C2CC2)CC1=O           C=C(O)N1CCC(C2CC2)C=C1O           42.3                    43.2                    <1
CC(=O)N1CCC(C2CC2)CC1=O           CC(=O)N1CCC(C2CC2)C=C1O           15.3                    15.8                    <1
CC(=O)N1CCC(C=O)CC1=O             C=C(O)N1CCC(C=O)C=C1O             39.0                    39.8                    <1
CC(=O)N1CCC(C=O)CC1=O             C=C(O)N1CCC(=CO)CC1=O             23.9                    24.5                    <1
CC(=O)N1CCC(C=O)CC1=O             CC(=O)N1CCC(=CO)C=C1O             16.5                    17.2                    <1
CC(=O)N1CCC(C=O)CC1=O             CC(=O)N1CCC(C=O)C=C1O             12.8                    13.5                    <1